Bond lengths and angles (calculated, gas phase, atoms numbered as in the SMILES, hydrogens last)

**CC(=O)c1c(/C=N\O)cccc1[N+](=O)[O-]**

bond     length (Å)
C1-C2    1.500
C2=O3    1.208
C2-C4    1.517
C4:C5    1.404
C5-C6    1.477
C6=N7    1.280
N7-O8    1.396
C5:C9    1.397
C9:C10   1.388
C10:C11  1.386
C11:C12  1.386
C12-N13  1.469
N13=O14  1.219
N13-O15  1.224
C12:C4   1.390
C1-H16   1.092
C1-H17   1.087
C1-H18   1.086
C6-H19   1.082
O8-H20   0.960
C9-H21   1.078
C10-H22  1.080
C11-H23  1.078

angle        value (degrees)
C1-C2-O3     123.7
C1-C2-C4     116.6
O3-C2-C4     119.3
C2-C4-C5     118.3
C2-C4-C12    123.8
C5-C4-C12    117.9
C4-C5-C6     118.4
C4-C5-C9     119.7
C6-C5-C9     121.9
C5-C6-N7     129.2
C6-N7-O8     113.0
C5-C9-C10    120.8
C9-C10-C11   120.2
C10-C11-C12  118.6

**CC(=O)c1c(C=O)ccc(/C=N/O)c1[Si](C)(C)C**

bond      length (Å)
C1-C2     1.505
C2=O3     1.213
C2-C4     1.510
C4:C5     1.405
C5-C6     1.476
C6=O7     1.211
C5:C8     1.392
C8:C9     1.381
C9:C10    1.396
C10-C11   1.471
C11=N12   1.277
N12-O13   1.397
C10:C14   1.416
C14-Si15  1.917
Si15-C16  1.863
Si15-C17  1.880
Si15-C18  1.869
C14:C4    1.408
C1-H19    1.091
C1-H20    1.086
C1-H21    1.086
C6-H22    1.104
C8-H23    1.083
C9-H24    1.080
C11-H25   1.085
O13-H26   0.960
C16-H27   1.091
C16-H28   1.090
C16-H29   1.091
C17-H30   1.088
C17-H31   1.092
C17-H32   1.092
C18-H33   1.087
C18-H34   1.091
C18-H35   1.092

angle       value (degrees)
C1-C2-O3    121.8
C1-C2-C4    119.3
O3-C2-C4    118.7
C2-C4-C5    119.4
C2-C4-C14   119.5
C5-C4-C14   121.0
C4-C5-C6    122.7
C4-C5-C8    120.3
C6-C5-C8    116.8
C5-C6-O7    125.0
C5-C8-C9    120.0
C8-C9-C10   119.9
C9-C10-C11  117.4
C9-C10-C14  121.8

**CC(=O)c1c(C=O)ccc(N)c1/C=N/O**

bond     length (Å)
C1-C2    1.502
C2=O3    1.210
C2-C4    1.515
C4:C5    1.398
C5-C6    1.463
C6=O7    1.214
C5:C8    1.399
C8:C9    1.374
C9:C10   1.406
C10-N11  1.353
C10:C12  1.423
C12-C13  1.459
C13=N14  1.283
N14-O15  1.398
C12:C4   1.402
C1-H16   1.086
C1-H17   1.087
C1-H18   1.093
C6-H19   1.105
C8-H20   1.083
C9-H21   1.082
N11-H22  1.001
N11-H23  1.007
C13-H24  1.086
O15-H25  0.960

angle       value (degrees)
C1-C2-O3    123.1
C1-C2-C4    116.6
O3-C2-C4    120.0
C2-C4-C5    120.0
C2-C4-C12   119.1
C5-C4-C12   120.9
C4-C5-C6    121.9
C4-C5-C8    119.2
C6-C5-C8    118.9
C5-C6-O7    124.9
C5-C8-C9    121.0
C8-C9-C10   120.6
C9-C10-N11  119.4
C9-C10-C12  119.2

**CC(=O)c1c(C=O)ccc(N)c1/C=N\O**

bond     length (Å)
C1-C2    1.501
C2=O3    1.210
C2-C4    1.514
C4:C5    1.399
C5-C6    1.465
C6=O7    1.213
C5:C8    1.396
C8:C9    1.378
C9:C10   1.402
C10-N11  1.375
C10:C12  1.413
C12-C13  1.480
C13=N14  1.279
N14-O15  1.408
C12:C4   1.396
C1-H16   1.093
C1-H17   1.087
C1-H18   1.086
C6-H19   1.105
C8-H20   1.083
C9-H21   1.082
N11-H22  1.005
N11-H23  1.008
C13-H24  1.083
O15-H25  0.960

angle       value (degrees)
C1-C2-O3    123.3
C1-C2-C4    116.7
O3-C2-C4    119.7
C2-C4-C5    121.2
C2-C4-C12   118.1
C5-C4-C12   120.7
C4-C5-C6    121.8
C4-C5-C8    119.1
C6-C5-C8    119.0
C5-C6-O7    124.7
C5-C8-C9    120.9
C8-C9-C10   120.6
C9-C10-N11  119.8
C9-C10-C12  119.1

**CC(=O)c1c(CB(O)O)cc(C#N)c(CN)c1C(N)=O**

bond     length (Å)
C1-C2    1.501
C2=O3    1.212
C2-C4    1.511
C4:C5    1.403
C5-C6    1.502
C6-B7    1.585
B7-O8    1.357
B7-O9    1.365
C5:C10   1.391
C10:C11  1.395
C11-C12  1.436
C12#N13  1.158
C11:C14  1.398
C14-C15  1.507
C15-N16  1.460
C14:C17  1.398
C17-C18  1.503
C18-N19  1.352
C18=O20  1.220
C17:C4   1.400
C1-H21   1.092
C1-H22   1.091
C1-H23   1.086
C6-H24   1.093
C6-H25   1.090
O8-H26   0.960
O9-H27   0.960
C10-H28  1.082
C15-H29  1.094
C15-H30  1.089
N16-H31  1.013
N16-H32  1.011
N19-H33  1.004
N19-H34  1.003

angle       value (degrees)
C1-C2-O3    123.1
C1-C2-C4    116.7
O3-C2-C4    120.2
C2-C4-C5    118.9
C2-C4-C17   120.2
C5-C4-C17   120.9
C4-C5-C6    121.9
C4-C5-C10   117.7
C6-C5-C10   120.3
C5-C6-B7    114.0
C6-B7-O8    118.0
C6-B7-O9    123.5
O8-B7-O9    118.5
C5-C10-C11  121.2

**CC(=O)c1c(CCO)ccc2cnnnc12**

bond     length (Å)
C1-C2    1.499
C2=O3    1.217
C2-C4    1.507
C4:C5    1.383
C5-C6    1.503
C6-C7    1.532
C7-O8    1.406
C5:C9    1.421
C9:C10   1.367
C10:C11  1.410
C11:C12  1.408
C12:N13  1.310
N13:N14  1.365
N14:N15  1.287
N15:C16  1.370
C16:C4   1.421
C16:C11  1.398
C1-H17   1.088
C1-H18   1.091
C1-H19   1.085
C6-H20   1.092
C6-H21   1.088
C7-H22   1.091
C7-H23   1.094
O8-H24   0.967
C9-H25   1.082
C10-H26  1.081
C12-H27  1.084

angle        value (degrees)
C1-C2-O3     121.6
C1-C2-C4     118.4
O3-C2-C4     120.0
C2-C4-C5     120.7
C2-C4-C16    120.5
C5-C4-C16    118.8
C4-C5-C6     123.2
C4-C5-C9     119.5
C6-C5-C9     117.3
C5-C6-C7     111.3
C6-C7-O8     113.3
C5-C9-C10    122.2
C9-C10-C11   118.7
C10-C11-C12  125.2